# Geometry, calculated (gas phase, Å, at the energy minimum)

## Cc1occc1O, C5H6O2

13
Cc1occc1O
C -0.284 -0.119 -0.782
H 1.141 0.380 -2.461
H 2.764 1.016 -0.359
O 1.158 0.441 0.807
C 0.926 0.317 -1.409
C 1.758 0.642 -0.390
H -1.138 0.553 2.330
C -0.106 -0.031 0.559
C -0.978 -0.332 1.715
H -0.547 -1.110 2.345
H -1.941 -0.677 1.348
O -1.433 -0.554 -1.376
H -1.318 -0.526 -2.326

Rotational constants (GHz): 3.679, 3.406, 1.788

## COC/C(=N\O)c1ccc(Cl)cc1, C9H10ClNO2

23
COC/C(=N\O)c1ccc(Cl)cc1
H -0.354 2.864 0.049
O -1.993 2.068 1.379
C 1.800 -2.885 0.380
C 0.269 -1.439 1.521
C 0.071 1.933 -0.325
C 0.975 -2.630 1.470
H -1.853 1.658 -2.945
H -2.065 2.784 -1.582
C -1.684 1.806 -1.883
C 1.211 -0.777 -0.593
H -0.369 -1.225 2.365
H 1.287 -0.074 -1.410
C 0.378 -0.497 0.492
H 0.898 -3.355 2.266
H -2.215 1.034 -1.320
H 2.562 -2.190 -1.495
C 1.922 -1.970 -0.654
H 1.156 2.004 -0.305
O -0.286 1.727 -1.678
N -1.354 0.823 1.368
H -2.687 1.927 2.027
C -0.362 0.781 0.554
Cl 2.693 -4.367 0.319

Rotational constants (GHz): 1.666, 0.324, 0.283